Reaction enthalpies from bond strengths, calculated (gas phase, 298.15 K, bond dissociation enthalpies in kJ/mol, ±2 kJ/mol)

N#CCCCCC1CC1 + Cl -> N#CCCCCCl + C1CC1
Broken: C-C in N#CCCCCC1CC1 410.9, Cl-H in Cl 431.1
Formed: C-Cl in N#CCCCCCl 355.6, C-H in C1CC1 454.7
ΔH = 842.0 - 810.3 = 31.7 kJ/mol

N#CCCCCCCO + Br -> N#CCCCCBr + CCO
Broken: C-C in N#CCCCCCCO 375.5, Br-H in Br 364.7
Formed: C-Br in N#CCCCCBr 298.4, C-H in CCO 426.3
ΔH = 740.2 - 724.7 = 15.5 kJ/mol